# Computed heats of reaction (gas phase, 298.15 K, ±3 kJ/mol)

| reaction | heat of reaction (kJ/mol) | ΔG (kJ/mol) | log10 K |
| --- | --- | --- | --- |
| COC(=O)c1cc(F)nc(C=O)c1 + [H][H] → COC(=O)c1cc(F)nc(CO)c1 | -74.9 | -39.1 | 6.9 |
| COC(=O)c1cc(F)nc(C=O)c1 + O → COC(=O)c1cc(F)nc(C(O)O)c1 | -25.7 | 21.9 | -3.8 |
| O=[N+]([O-])c1ccc2cccc(F)c2c1 + 3 [H][H] → Nc1ccc2cccc(F)c2c1 + 2 O | -462.0 | -448.5 | 78.6 |
| O=[N+]([O-])c1ccc2cccc(F)c2c1 + O[N+](=O)[O-] → O=[N+]([O-])c1ccc2ccc([N+](=O)[O-])c(F)c2c1 + O | -91.8 | -86.2 | 15.1 |